# Calculated geometry of NC(=O)/C=C\C(=O)OCOC(F)(F)F, C6H6F3NO4 (isolated molecules, Å, at the energy minimum)

Rotational constants (GHz): 2.012, 0.250, 0.246

20
NC(=O)/C=C\C(=O)OCOC(F)(F)F C6H6F3NO4
N -2.027 -1.098 -2.451
C -2.800 -0.046 -2.126
O -3.858 0.209 -2.680
C -2.353 0.895 -1.045
C -1.393 0.872 -0.107
C -0.361 -0.149 0.158
O -0.082 -1.128 -0.489
O 0.290 0.170 1.305
C 1.343 -0.698 1.663
O 2.510 -0.411 0.923
C 3.303 0.557 1.430
F 3.757 0.241 2.647
F 2.676 1.726 1.544
F 4.331 0.702 0.622
H -1.198 -1.323 -1.924
H -2.375 -1.711 -3.165
H -3.008 1.756 -1.033
H -1.349 1.705 0.579
H 1.090 -1.723 1.424
H 1.505 -0.547 2.725